Computed positions (Å) and forces (eV/Å, ±0.009), distorted molecules. Atoms in the order of the SMILES, hydrogens last

## O=P(O)(O)c1ccc(Br)cc1

Energy above the relaxed shape: 0.420 eV

atom  x (Å)   y (Å)   z (Å)   Fx (eV/Å)  Fy (eV/Å)  Fz (eV/Å)
O1    -2.940  0.181   -0.608  0.001      -0.003     -0.006
P2    -1.623  0.517   -1.138  -0.048     -0.004     0.043
O3    -1.328  -0.129  -2.566  0.025      0.012      0.006
O4    -1.308  2.041   -1.423  0.010      -0.009     0.003
C5    -0.260  0.071   -0.083  -0.454     -0.235     0.479
C6    -0.540  -0.504  1.155   -0.628     0.341      -0.748
C7    0.496   -0.874  2.007   -4.800     -1.014     1.981
C8    1.701   -0.679  1.634   7.529      1.413      -2.764
Br9   3.218   -1.165  2.746   -0.684     0.077      -0.188
C10   2.105   -0.091  0.370   -1.559     -0.438     0.891
C11   1.066   0.274   -0.473  0.805      -0.007     0.068
H12   -1.847  -0.929  -2.689  -0.012     -0.017     -0.005
H13   -1.983  2.467   -1.959  0.001      0.002      0.000
H14   -1.570  -0.657  1.446   0.004      0.013      -0.027
H15   0.290   -1.320  2.967   -0.149     -0.012     0.020
H16   3.134   0.064   0.079   -0.032     -0.130     0.275
H17   1.286   0.719   -1.433  -0.010     0.010      -0.028

Bond to hydrogen, length, relaxed length, force on H away from its neighbour:
O3–H12 0.962 0.962 0.021
O4–H13 0.961 0.961 0.000
C6–H14 1.081 1.081 -0.013
C7–H15 1.078 1.078 0.051
C10–H16 1.081 1.081 -0.123
C11–H17 1.081 1.081 0.027

## O=C(O)Cc1ccc(-c2ccc(F)cc2)[nH]1

Energy above the relaxed shape: 7.075 eV

atom  x (Å)   y (Å)   z (Å)   Fx (eV/Å)  Fy (eV/Å)  Fz (eV/Å)
O1    3.189   -0.504  1.042   -2.029     7.956      6.807
C2    3.470   -1.403  0.436   -3.308     -1.175     -7.855
O3    4.323   -2.234  0.607   8.634      -5.556     5.003
C4    2.900   -1.575  -0.932  -4.210     -2.749     -0.752
C5    1.270   -1.459  -0.971  19.455     12.509     14.306
C6    0.508   -1.958  -1.616  -19.857    -14.546    -14.957
C7    -0.915  -1.355  -1.382  2.823      1.187      1.140
C8    -0.604  -0.303  -0.515  0.915      -1.265     0.375
C9    -1.421  0.723   0.135   3.085      -1.510     -1.436
C10   -0.930  1.906   0.494   6.076      4.727      1.012
C11   -1.674  2.976   0.944   -2.415     0.572      2.640
C12   -3.014  2.659   1.275   1.393      -1.466     -3.668
F13   -3.790  3.586   1.714   -1.476     1.719      1.329
C14   -3.595  1.484   0.707   -0.839     4.105      3.432
C15   -2.718  0.601   0.259   -5.019     -4.806     -1.690
N16   0.768   -0.381  -0.202  -0.101     2.061      1.430
H17   4.920   -2.034  1.482   -2.251     -0.573     -2.778
H18   3.350   -0.889  -1.616  0.179      0.391      -0.395
H19   2.969   -2.629  -1.269  0.798      0.722      -0.091
H20   0.483   -3.085  -2.224  0.706      3.743      1.572
H21   -1.909  -1.608  -1.713  0.304      -0.218     -0.346
H22   0.258   2.235   0.511   -2.928     -1.456     -0.604
H23   -1.393  3.996   1.342   0.493      -1.452     -0.885
H24   -4.669  1.411   0.890   0.368      -0.626     -0.500
H25   -3.245  -0.320  -0.077  0.916      0.312      0.031
H26   1.305   0.256   0.583   -1.712     -2.606     -3.119

Bond to hydrogen, length, relaxed length, force on H away from its neighbour:
O3–H17 1.078 0.966 -3.608
C4–H18 1.068 1.095 0.579
C4–H19 1.109 1.086 -0.609
C6–H20 1.281 1.077 -4.054
C7–H21 1.078 1.076 -0.123
C10–H22 1.233 1.082 -3.218
C11–H23 1.130 1.080 -1.499
C14–H24 1.092 1.079 -0.404
C15–H25 1.113 1.080 -0.701
N16–H26 1.145 1.007 -4.392

## CC(=O)CC(=O)NCc1ccc(Cl)cc1

Energy above the relaxed shape: 2.329 eV

atom  x (Å)   y (Å)   z (Å)   Fx (eV/Å)  Fy (eV/Å)  Fz (eV/Å)
C1    3.305   0.388   -2.600  0.012      0.027      0.065
C2    2.136   0.999   -1.881  -0.147     -0.110     -0.114
O3    1.071   1.179   -2.437  -0.037     0.016      0.096
C4    2.385   1.401   -0.441  -0.059     -0.206     0.997
C5    1.245   1.267   0.560   0.539      -1.088     5.646
O6    1.564   0.931   2.078   -1.817     1.789      -8.048
N7    0.005   1.503   0.088   1.493      -0.597     1.464
C8    -1.160  1.348   0.941   -0.335     0.031      0.231
C9    -1.667  -0.072  0.991   0.054      -0.021     -0.060
C10   -2.697  -0.487  0.152   -0.020     0.028      -0.032
C11   -3.148  -1.802  0.168   -0.004     -0.037     0.014
C12   -2.555  -2.704  1.040   0.015      0.021      0.003
Cl13  -3.111  -4.344  1.075   -0.003     0.001      -0.008
C14   -1.526  -2.314  1.888   -0.036     0.028      -0.033
C15   -1.086  -0.997  1.859   0.037      -0.013     0.066
H16   3.073   0.262   -3.652  -0.013     0.011      -0.005
H17   4.190   1.013   -2.478  0.004      -0.003     0.001
H18   3.532   -0.580  -2.150  -0.009     0.022      0.003
H19   2.674   2.456   -0.464  0.015      0.020      0.028
H20   3.232   0.855   -0.032  0.028      0.029      0.004
H21   -0.098  1.546   -0.916  0.123      0.033      -0.210
H22   -1.940  2.009   0.564   0.026      -0.007     -0.047
H23   -0.878  1.681   1.937   0.099      -0.019     -0.032
H24   -3.160  0.222   -0.522  -0.010     0.002      -0.008
H25   -3.948  -2.126  -0.480  -0.014     0.007      -0.010
H26   -1.083  -3.032  2.561   0.007      -0.003     0.007
H27   -0.279  -0.679  2.505   0.049      0.041      -0.022

Bond to hydrogen, length, relaxed length, force on H away from its neighbour:
C1–H16 1.085 1.085 0.006
C1–H17 1.090 1.090 0.002
C1–H18 1.091 1.091 -0.020
C4–H19 1.094 1.094 0.023
C4–H20 1.088 1.088 0.009
N7–H21 1.010 1.010 0.198
C8–H22 1.090 1.090 -0.007
C8–H23 1.087 1.087 -0.009
C10–H24 1.082 1.082 0.011
C11–H25 1.079 1.079 0.014
C14–H26 1.079 1.079 0.009
C15–H27 1.082 1.082 0.035

## C#C/C=C/S[C@H](C=C)c1ccc(Cl)cc1

Energy above the relaxed shape: 11.031 eV

atom  x (Å)   y (Å)   z (Å)   Fx (eV/Å)  Fy (eV/Å)  Fz (eV/Å)
C1    -4.713  -3.620  -2.143  15.461     5.767      1.092
C2    -3.482  -3.057  -2.068  -6.665     -4.096     0.378
C3    -2.113  -2.815  -1.644  2.155      -0.882     -0.813
C4    -1.693  -1.612  -1.146  -6.669     0.415      -1.158
S5    -0.125  -1.221  -1.034  2.628      2.009      1.455
C6    -0.313  0.154   0.254   6.637      3.852      -7.295
C7    -1.001  1.397   -0.286  -8.460     -8.780     11.845
C8    -2.316  1.609   0.203   6.457      -8.881     3.019
C9    1.392   0.579   0.594   -4.848     0.167      1.268
C10   1.737   0.585   1.976   -5.489     -4.826     -3.815
C11   3.053   0.774   2.201   -0.925     -0.271     3.066
C12   3.892   1.389   1.483   2.811      2.985      -11.634
Cl13  5.538   2.034   1.478   -0.991     -0.722     1.319
C14   3.400   1.491   -0.133  0.275      -0.169     5.957
C15   2.136   1.191   -0.424  1.303      -2.125     6.162
H16   -5.611  -3.871  -2.206  -7.222     -1.911     -0.723
H17   -1.143  -3.559  -1.864  -3.142     1.406      0.396
H18   -2.630  -0.778  -1.056  2.914      -2.010     0.050
H19   -0.572  -0.211  1.090   -2.701     -2.494     5.869
H20   -0.722  1.909   -0.938  5.157      7.734      -10.065
H21   -2.788  2.400   0.414   -3.797     6.269      0.149
H22   -2.553  0.791   1.302   0.482      2.236      -3.598
H23   0.920   -0.228  2.528   2.874      2.869      -0.627
H24   3.321   0.797   3.140   1.461      -0.765     5.353
H25   3.822   2.033   -0.872  2.665      1.571      -1.743
H26   1.805   1.290   -1.315  -2.372     0.651      -5.910

Bond to hydrogen, length, relaxed length, force on H away from its neighbour:
C1–H16 0.935 1.060 7.502
C3–H17 1.242 1.083 -3.366
C4–H18 1.258 1.084 -3.500
C6–H19 0.948 1.089 6.872
C7–H20 0.875 1.084 13.674
C8–H21 0.945 1.080 7.177
C8–H22 1.390 1.083 -4.242
C10–H23 1.278 1.082 -3.933
C11–H24 0.977 1.080 5.529
C14–H25 1.009 1.080 3.235
C15–H26 0.956 1.081 6.399

## C=C/C=C(/C(=O)[S@](C)=O)P(C)C

Energy above the relaxed shape: 0.275 eV

atom  x (Å)   y (Å)   z (Å)   Fx (eV/Å)  Fy (eV/Å)  Fz (eV/Å)
C1    3.681   -0.944  -1.162  0.022      0.002      -0.012
C2    2.605   -0.164  -0.986  -0.014     0.023      0.008
C3    1.338   -0.736  -0.577  -0.016     0.005      -0.011
C4    0.182   -0.050  -0.377  0.023      -0.026     0.015
C5    -1.023  -0.803  -0.008  -0.049     0.066      0.023
O6    -2.167  -0.451  -0.177  -0.009     0.004      -0.006
S7    -0.926  -2.489  0.833   0.447      -0.217     0.203
C8    -1.557  -1.878  2.370   -4.082     1.624      -1.679
O9    0.451   -2.911  1.191   0.252      -0.189     -0.348
P10   0.105   1.778   -0.588  0.015      -0.004     -0.007
C11   -0.937  2.249   0.847   -0.008     0.006      0.027
C12   -1.119  1.935   -1.948  0.001      0.006      -0.018
H13   4.634   -0.529  -1.458  -0.009     -0.007     0.001
H14   3.624   -2.014  -1.008  0.000      0.003      0.002
H15   2.666   0.905   -1.134  0.001      -0.015     0.002
H16   1.340   -1.809  -0.429  0.006      -0.007     0.014
H17   -1.746  -2.685  3.019   0.203      -0.981     0.760
H18   -2.628  -1.410  2.124   2.185      -0.956     0.488
H19   -0.975  -1.098  2.768   1.039      0.669      0.545
H20   -0.391  2.054   1.770   -0.005     0.000      -0.012
H21   -1.117  3.322   0.790   0.003      -0.004     -0.004
H22   -1.892  1.727   0.865   -0.002     0.002      0.000
H23   -1.293  2.998   -2.120  -0.001     0.000      0.004
H24   -0.695  1.515   -2.859  0.000      0.002      0.002
H25   -2.060  1.441   -1.722  -0.001     -0.004     0.005

Bond to hydrogen, length, relaxed length, force on H away from its neighbour:
C1–H13 1.081 1.081 -0.011
C1–H14 1.083 1.083 -0.003
C2–H15 1.081 1.081 -0.015
C3–H16 1.083 1.083 0.009
C8–H17 1.053 1.087 1.184
C8–H18 1.194 1.085 -2.434
C8–H19 1.051 1.088 1.278
C11–H20 1.090 1.090 -0.013
C11–H21 1.089 1.089 -0.004
C11–H22 1.089 1.089 0.001
C12–H23 1.091 1.091 0.000
C12–H24 1.089 1.089 -0.002
C12–H25 1.087 1.087 0.004

## C[S@](=O)[C@H]1C[C@@H]1/C=C/CO

Energy above the relaxed shape: 1.786 eV

atom  x (Å)   y (Å)   z (Å)   Fx (eV/Å)  Fy (eV/Å)  Fz (eV/Å)
C1    2.372   2.972   -0.318  0.769      6.931      -3.157
S2    2.397   1.701   0.653   -0.086     -5.618     3.053
O3    3.424   0.721   0.115   -0.996     1.048      0.340
C4    0.751   1.012   0.163   2.000      -0.815     -0.541
C5    0.742   0.240   -1.198  -4.398     0.637      5.430
C6    0.668   -0.476  0.264   -1.378     0.993      -2.781
C7    -0.588  -1.099  0.663   -1.524     -0.376     1.106
C8    -1.691  -1.320  -0.061  -0.704     -1.519     5.820
C9    -2.975  -1.903  0.543   0.628      -1.115     -0.414
O10   -3.395  -3.194  -0.083  1.693      0.915      0.680
H11   2.302   2.711   -1.381  0.086      0.049      0.212
H12   1.567   3.747   -0.069  0.720      -1.364     -0.164
H13   3.332   3.596   -0.131  -1.299     -1.209     -0.494
H14   -0.075  1.586   0.548   -0.256     0.131      -0.294
H15   -0.188  0.344   -1.727  0.032      -0.196     -0.235
H16   1.594   0.074   -1.658  3.942      -0.450     -2.138
H17   1.478   -1.099  0.483   1.636      -0.129     0.328
H18   -0.692  -1.391  1.721   0.369      0.180      -0.303
H19   -1.728  -1.132  -0.999  -0.151     1.309      -6.173
H20   -3.837  -1.242  0.466   0.096      -0.055     -0.342
H21   -2.796  -2.063  1.604   -0.055     -0.120     0.170
H22   -2.595  -3.773  -0.023  -1.125     0.777      -0.099

Bond to hydrogen, length, relaxed length, force on H away from its neighbour:
C1–H11 1.097 1.088 -0.223
C1–H12 1.145 1.089 -1.465
C1–H13 1.160 1.087 -1.805
C4–H14 1.077 1.083 0.161
C5–H15 1.075 1.079 0.069
C5–H16 0.982 1.081 4.496
C6–H17 1.045 1.085 1.414
C7–H18 1.102 1.086 -0.373
C8–H19 0.957 1.084 6.311
C9–H20 1.089 1.090 -0.085
C9–H21 1.088 1.095 0.174
O10–H22 0.989 0.959 -1.370